Molecules relaxed and distorted: calculated positions (Å); atoms in the order of the SMILES, hydrogens last

**O=C(OCCl)OCCl**

0.461 eV higher:
atom x y z
O1 1.112 0.416 -0.199
C2 0.014 0.047 -0.003
O3 -0.537 -0.941 -0.709
C4 0.299 -1.779 -1.537
Cl5 1.272 -2.955 -0.612
O6 -0.910 0.490 0.908
C7 -0.488 1.607 1.568
Cl8 -0.886 3.131 0.570
H9 0.982 -1.106 -2.046
H10 -0.293 -2.231 -2.226
H11 -1.088 1.683 2.406
H12 0.603 1.660 1.780

Relaxed:
atom x y z
O1 1.109 0.439 -0.202
C2 0.013 0.006 -0.004
O3 -0.558 -1.040 -0.619
C4 0.286 -1.723 -1.515
Cl5 1.303 -2.898 -0.662
O6 -0.884 0.471 0.878
C7 -0.490 1.642 1.552
Cl8 -0.836 3.084 0.582
H9 0.943 -1.034 -2.032
H10 -0.365 -2.271 -2.182
H11 -1.095 1.691 2.447
H12 0.574 1.633 1.758

**C=C[C@@H](OC/C=C/P(C)C)OC(F)(F)F**

1.274 eV higher:
atom x y z
C1 3.385 -1.655 2.268
C2 2.996 -0.644 1.680
C3 1.632 -0.082 1.440
O4 0.693 -0.763 2.169
C5 -0.659 -0.471 1.802
C6 -0.999 -1.018 0.451
C7 -1.490 -0.275 -0.545
P8 -1.911 -0.970 -2.170
C9 -1.034 0.259 -3.220
C10 -3.614 -0.295 -2.329
O11 1.629 1.312 1.892
C12 1.671 2.236 0.934
F13 0.587 2.212 0.139
F14 1.736 3.430 1.493
F15 2.728 2.094 0.120
H16 4.229 -2.132 2.492
H17 2.407 -2.339 2.772
H18 3.805 -0.066 1.256
H19 1.384 -0.071 0.374
H20 -1.257 -0.950 2.574
H21 -0.835 0.605 1.844
H22 -0.830 -2.079 0.305
H23 -1.640 0.791 -0.381
H24 -1.331 0.116 -4.259
H25 0.041 0.100 -3.149
H26 -1.263 1.284 -2.926
H27 -3.653 0.771 -2.104
H28 -3.964 -0.454 -3.349
H29 -4.283 -0.828 -1.655

Relaxed:
atom x y z
C1 3.222 -1.769 2.352
C2 2.996 -0.644 1.680
C3 1.632 -0.082 1.440
O4 0.693 -0.763 2.169
C5 -0.659 -0.471 1.802
C6 -0.999 -1.018 0.451
C7 -1.490 -0.275 -0.545
P8 -1.911 -0.970 -2.170
C9 -1.034 0.259 -3.220
C10 -3.614 -0.295 -2.329
O11 1.629 1.312 1.892
C12 1.671 2.236 0.934
F13 0.587 2.212 0.139
F14 1.736 3.430 1.493
F15 2.728 2.094 0.120
H16 4.229 -2.132 2.492
H17 2.407 -2.339 2.772
H18 3.805 -0.066 1.256
H19 1.384 -0.071 0.374
H20 -1.257 -0.950 2.574
H21 -0.835 0.605 1.844
H22 -0.830 -2.079 0.305
H23 -1.640 0.791 -0.381
H24 -1.331 0.116 -4.259
H25 0.041 0.100 -3.149
H26 -1.263 1.284 -2.926
H27 -3.653 0.771 -2.104
H28 -3.964 -0.454 -3.349
H29 -4.283 -0.828 -1.655

**C[S@@](=O)CC(=O)/N=C/C=O**

5.724 eV higher:
atom x y z
C1 0.231 -2.578 0.587
S2 -0.364 -1.105 1.613
O3 0.570 -0.190 1.477
C4 -1.503 -0.696 0.047
C5 -0.412 -0.008 -0.928
O6 0.320 -0.782 -1.757
N7 -0.493 1.276 -0.823
C8 0.611 1.916 -0.355
C9 0.633 3.388 -0.685
O10 1.672 4.215 -0.145
H11 0.910 -2.325 -0.109
H12 1.106 -3.019 1.477
H13 -0.307 -3.588 0.554
H14 -2.120 0.049 0.587
H15 -1.878 -1.486 -0.464
H16 1.474 1.311 -0.053
H17 -0.311 3.901 -0.996

Relaxed:
atom x y z
C1 0.441 -2.648 0.686
S2 -0.360 -1.267 1.498
O3 0.676 -0.220 1.680
C4 -1.386 -0.717 0.091
C5 -0.492 -0.087 -0.950
O6 0.100 -0.727 -1.784
N7 -0.465 1.315 -0.912
C8 0.561 1.920 -0.467
C9 0.560 3.409 -0.527
O10 1.513 4.068 -0.193
H11 0.925 -2.310 -0.228
H12 1.172 -3.022 1.398
H13 -0.304 -3.415 0.476
H14 -2.092 0.003 0.498
H15 -1.905 -1.581 -0.317
H16 1.430 1.420 -0.044
H17 -0.373 3.855 -0.909

**C/C(=C/C1CCC1)[N+](=O)[O-]**

Relaxed:
atom x y z
C1 -1.926 1.189 2.165
C2 -0.743 0.574 1.497
C3 -0.690 0.137 0.235
C4 0.416 -0.528 -0.500
C5 0.050 -1.419 -1.711
C6 1.300 -0.871 -2.433
C7 1.263 0.337 -1.472
N8 0.423 0.420 2.376
O9 1.542 0.442 1.881
O10 0.193 0.287 3.572
H11 -2.708 1.348 1.427
H12 -1.664 2.144 2.617
H13 -2.304 0.545 2.956
H14 -1.602 0.294 -0.333
H15 1.085 -1.057 0.173
H16 -0.864 -1.065 -2.189
H17 -0.026 -2.491 -1.544
H18 1.224 -0.675 -3.499
H19 2.171 -1.496 -2.245
H20 2.196 0.733 -1.085
H21 0.665 1.150 -1.884

0.506 eV higher:
atom x y z
C1 -1.900 1.213 2.182
C2 -0.767 0.558 1.488
C3 -0.735 0.151 0.239
C4 0.440 -0.509 -0.465
C5 0.057 -1.409 -1.725
C6 1.267 -0.859 -2.405
C7 1.275 0.306 -1.484
N8 0.404 0.453 2.395
O9 1.529 0.423 1.882
O10 0.196 0.262 3.616
H11 -2.686 1.351 1.407
H12 -1.697 2.164 2.588
H13 -2.333 0.539 2.938
H14 -1.600 0.267 -0.345
H15 1.049 -1.067 0.170
H16 -0.871 -1.053 -2.176
H17 -0.014 -2.543 -1.540
H18 1.204 -0.654 -3.486
H19 2.190 -1.500 -2.243
H20 2.197 0.720 -1.083
H21 0.633 1.133 -1.898